Heats of reaction (computed, gas phase, 298.15 K, ±0.5 to 1 kcal/mol)

reaction,type,ΔH (kcal/mol),Gibbs energy of reaction (kcal/mol)
COCNC(=O)CSC + OO -> COCNC(=O)CS(C)=O + O,oxidation of the sulfur atom with hydrogen peroxide,-53.0,-51.1
COCNC(=O)CSC + ClCl -> COC(Cl)NC(=O)CSC + Cl,chlorination of a saturated carbon,-32.2,-31.6
COCNC(=O)CSC + C -> COCNC(C)=O + CSC,exchange of groups with methane,4.5,1.7
COCNC(=O)CSC + C -> CCSC + COCNC=O,exchange of groups with methane,11.9,9.0
COCNC(=O)CSC + O -> COCN + CSCC(=O)O,hydrolysis of the C(=O)-N bond,7.0,5.2
COCNC(=O)CSC + ClCl -> COCNC(=O)CSCCl + Cl,chlorination of a saturated carbon,-26.0,-25.0
CP(C)c1ccc(S(N)(=O)=O)cc1CN + O[N+](=O)[O-] -> CP(C)c1c(CN)cc(S(N)(=O)=O)cc1[N+](=O)[O-] + O,nitration of the aromatic ring with nitric acid,-23.7,-21.7
CP(C)c1ccc(S(N)(=O)=O)cc1CN + ClCl -> CP(C)c1cc(Cl)c(S(N)(=O)=O)cc1CN + Cl,chlorination of the aromatic ring,-26.7,-25.8
CP(C)c1ccc(S(N)(=O)=O)cc1CN + ClCl -> CP(C)c1c(Cl)cc(S(N)(=O)=O)cc1CN + Cl,chlorination of the aromatic ring,-25.2,-24.6
CP(C)c1ccc(S(N)(=O)=O)cc1CN + ClCl -> CP(CCl)c1ccc(S(N)(=O)=O)cc1CN + Cl,chlorination of a saturated carbon,-26.7,-25.7
CP(C)c1ccc(S(N)(=O)=O)cc1CN + C -> CN + Cc1cc(S(N)(=O)=O)ccc1P(C)C,exchange of groups with methane,4.1,1.8
CP(C)c1ccc(S(N)(=O)=O)cc1CN + O[N+](=O)[O-] -> CP(C)c1cc([N+](=O)[O-])c(S(N)(=O)=O)cc1CN + O,nitration of the aromatic ring with nitric acid,-25.1,-22.8
CP(C)c1ccc(S(N)(=O)=O)cc1CN + ClCl -> CP(C)c1ccc(S(N)(=O)=O)cc1C(N)Cl + Cl,chlorination of a saturated carbon,-33.3,-32.4
CN(C)c1cc(Cc2ccccc2)c(C#N)o1 + C -> Cc1cc(N(C)C)oc1C#N + Cc1ccccc1,exchange of groups with methane,2.6,-1.1
CN(C)c1cc(Cc2ccccc2)c(C#N)o1 + ClCl -> CN(CCl)c1cc(Cc2ccccc2)c(C#N)o1 + Cl,chlorination of a saturated carbon,-31.7,-30.6
CN(C)c1cc(Cc2ccccc2)c(C#N)o1 + ClCl -> CN(C)c1oc(C#N)c(Cc2ccccc2)c1Cl + Cl,chlorination of the aromatic ring,-24.3,-23.6
CN(C)c1cc(Cc2ccccc2)c(C#N)o1 + ClCl -> CN(C)c1cc(C(Cl)c2ccccc2)c(C#N)o1 + Cl,chlorination of a saturated carbon,-27.0,-26.4
CN(C)c1cc(Cc2ccccc2)c(C#N)o1 + O[N+](=O)[O-] -> CN(C)c1cc(Cc2cccc([N+](=O)[O-])c2)c(C#N)o1 + O,nitration of the aromatic ring with nitric acid,-30.7,-28.9
CN(C)c1cc(Cc2ccccc2)c(C#N)o1 + ClCl -> CN(C)c1cc(Cc2ccc(Cl)cc2)c(C#N)o1 + Cl,chlorination of the aromatic ring,-29.3,-28.6
CN(C)c1cc(Cc2ccccc2)c(C#N)o1 + C -> C#N + Cc1oc(N(C)C)cc1Cc1ccccc1,exchange of groups with methane,8.8,8.2
CN(C)c1cc(Cc2ccccc2)c(C#N)o1 + O -> CN(C)c1cc(Cc2ccccc2)c(C(N)=O)o1,addition of water to the C≡N bond,-21.3,-9.9
C=C=Cc1ccc(N)cc1 + O[N+](=O)[O-] -> C=C=Cc1ccc(N)c([N+](=O)[O-])c1 + O,nitration of the aromatic ring with nitric acid,-32.6,-31.1
C=C=Cc1ccc(N)cc1 + [H][H] -> C=CCc1ccc(N)cc1,hydrogenation of the C=C bond,-35.9,-27.1
C=C=Cc1ccc(N)cc1 + ClCl -> C=C=Cc1ccc(N)c(Cl)c1 + Cl,chlorination of the aromatic ring,-30.6,-29.9
C=C=Cc1ccc(N)cc1 + Cl -> C=CC(Cl)c1ccc(N)cc1,addition of hydrogen chloride to the C=C bond,-21.1,-10.1
C=C=Cc1ccc(N)cc1 + BrBr -> Nc1ccc(C=C(Br)CBr)cc1,addition of bromine to the C=C bond,-37.2,-25.4
C=C=Cc1ccc(N)cc1 + Br -> C=CC(Br)c1ccc(N)cc1,addition of hydrogen bromide to the C=C bond,-23.8,-12.7
C=C=Cc1ccc(N)cc1 + [H][H] -> CC=Cc1ccc(N)cc1,hydrogenation of the C=C bond,-40.6,-32.1
C=C=Cc1ccc(N)cc1 + Cl -> C=C(Cl)Cc1ccc(N)cc1,addition of hydrogen chloride to the C=C bond,-23.8,-13.0
C#CC(CC)CF + C -> C#CC(C)CC + CF,exchange of groups with methane,5.6,4.4
C#CC(CC)CF + ClCl -> C#CC(CF)C(C)Cl + Cl,chlorination of a saturated carbon,-30.3,-29.5
C#CC(CC)CF + [H][H] -> C=CC(CC)CF,hydrogenation of the C#C bond to C=C,-40.1,-31.4
C#CC(CC)CF + C -> C#CC(C)CF + CC,exchange of groups with methane,2.9,2.1
C#CC(CC)CF + ClCl -> C#CC(CF)CCCl + Cl,chlorination of a saturated carbon,-28.6,-28.0
COCN(C)C(=O)COC(C)=O + ClCl -> COC(Cl)N(C)C(=O)COC(C)=O + Cl,chlorination of a saturated carbon,-31.4,-30.9
COCN(C)C(=O)COC(C)=O + ClCl -> COCN(C)C(=O)C(Cl)OC(C)=O + Cl,chlorination of a saturated carbon,-26.9,-26.0
COCN(C)C(=O)COC(C)=O + C -> CC + COCN(C)C(=O)COC=O,exchange of groups with methane,10.7,10.2
COCN(C)C(=O)COC(C)=O + O -> CC(=O)O + COCN(C)C(=O)CO,hydrolysis of the C(=O)-O bond,0.2,-1.8
COCN(C)C(=O)COC(C)=O + O -> CC(=O)OCC(=O)O + CNCOC,hydrolysis of the C(=O)-N bond,5.8,3.8
CC(=O)Oc1ccnc(S)n1 + ClCl -> CC(=O)Oc1nc(S)ncc1Cl + Cl,chlorination of the aromatic ring,-26.1,-25.6
CC(=O)Oc1ccnc(S)n1 + C -> CC + O=COc1ccnc(S)n1,exchange of groups with methane,9.7,8.9
CC(=O)Oc1ccnc(S)n1 + ClCl -> CC(=O)Oc1cc(Cl)nc(S)n1 + Cl,chlorination of the aromatic ring,-30.0,-29.4
CC(=O)Oc1ccnc(S)n1 + O[N+](=O)[O-] -> CC(=O)Oc1cc([N+](=O)[O-])nc(S)n1 + O,nitration of the aromatic ring with nitric acid,-25.6,-24.2
CC(=O)Oc1ccnc(S)n1 + O -> CC(=O)O + Oc1ccnc(S)n1,hydrolysis of the C(=O)-O bond,-9.0,-10.1
CC(=O)Oc1ccnc(S)n1 + ClCl -> O=C(CCl)Oc1ccnc(S)n1 + Cl,chlorination of a saturated carbon,-22.3,-21.4
CC(=O)Oc1ccnc(S)n1 + O[N+](=O)[O-] -> CC(=O)Oc1nc(S)ncc1[N+](=O)[O-] + O,nitration of the aromatic ring with nitric acid,-23.7,-21.8
c1snc2c1NCCC2 + ClCl -> ClC1CCNc2csnc21 + Cl,chlorination of a saturated carbon,-29.5,-28.9
c1snc2c1NCCC2 + ClCl -> Clc1snc2c1NCCC2 + Cl,chlorination of the aromatic ring,-26.9,-26.5
c1snc2c1NCCC2 + O[N+](=O)[O-] -> O=[N+]([O-])c1snc2c1NCCC2 + O,nitration of the aromatic ring with nitric acid,-30.9,-29.5
c1snc2c1NCCC2 + ClCl -> ClC1CCc2nscc2N1 + Cl,chlorination of a saturated carbon,-35.1,-34.5